**Computed bonds broken and formed (isolated molecules, 298.15 K, bond dissociation enthalpies in kJ/mol, ±1.9 kJ/mol)**

C=NC[N+](=O)[O-] + hydrogen, [H][H] -> O=[NH+][O-] + C=NC: ΔH -36 kJ/mol
  broken: N-C in C=NC[N+](=O)[O-] 193, H-H in hydrogen, [H][H] 435
  formed: N-H in O=[NH+][O-] 294, C-H in C=NC 370

C=NC[Si](C)(C)C + chlorine, ClCl -> C=NCl + C[Si](C)(C)CCl: ΔH -25 kJ/mol
  broken: N-C in C=NC[Si](C)(C)C 295, Cl-Cl in chlorine, ClCl 242
  formed: N-Cl in C=NCl 220, C-Cl in C[Si](C)(C)CCl 342